Conformers of N[C@@H]1CO[C@H](c2ccccc2)C1 (calculated, gas phase, atoms numbered as in the SMILES, hydrogens last, ±0.1 kcal/mol):

| conformer | shape | relative energy (kcal/mol) |
| --- | --- | --- |
| 1 | H13-N1-C2-C3 172°; O4-C5-C6-C7 0° | 0.00 |
| 2 | H13-N1-C2-C3 56°; O4-C5-C6-C7 -4° | 0.07 |
| 3 | H13-N1-C2-C3 66°; O4-C5-C6-C7 -28° | 0.48 |
| 4 | H13-N1-C2-C3 -65°; O4-C5-C6-C7 161° | 0.62 |
| 5 | H13-N1-C2-C3 -68°; O4-C5-C6-C7 -52° | 0.63 |